Geometry, computed (isolated molecules, Å, at the energy minimum)

C[C@H]1C[C@H](C)[C@@H](C)O1, C7H14O

Rotational constants (GHz): 2.940, 1.728, 1.223

22
C[C@H]1C[C@H](C)[C@@H](C)O1 C7H14O
C -0.8994 0.7444 2.4754
C -0.9778 0.8746 0.9714
C 0.3514 1.2712 0.3039
C 0.8007 -0.0034 -0.4097
C 1.6937 0.2329 -1.6125
C -0.5439 -0.6406 -0.7329
C -0.5184 -2.1230 -1.0066
O -1.3275 -0.4049 0.4288
H -0.7279 1.7188 2.9332
H -0.0821 0.0783 2.7518
H -1.8274 0.3334 2.8685
H -1.7635 1.5875 0.7052
H 0.1921 2.0628 -0.4305
H 1.0803 1.6308 1.0293
H 1.3056 -0.6597 0.3053
H 1.9724 -0.7051 -2.0926
H 1.1831 0.8526 -2.3515
H 2.6121 0.7441 -1.3255
H -0.9871 -0.1097 -1.5897
H -0.0682 -2.6481 -0.1649
H 0.0599 -2.3347 -1.9056
H -1.5281 -2.5022 -1.1509

C[C@H]1C[C@@H](C)O[C@H]1C, C7H14O

Rotational constants (GHz): 3.048, 1.709, 1.334

22
C[C@H]1C[C@@H](C)O[C@H]1C C7H14O
C 0.1621 0.9906 1.7595
C -0.7976 0.5330 0.6701
C -0.4522 1.1706 -0.6916
C 0.1128 0.0110 -1.5325
C 1.3775 0.3287 -2.2896
O 0.3793 -1.0306 -0.5993
C -0.6782 -0.9650 0.3475
C -0.3800 -1.9021 1.4902
H 1.1872 0.7192 1.5047
H -0.0787 0.5470 2.7250
H 0.1187 2.0740 1.8683
H -1.8204 0.7684 0.9682
H -1.3214 1.6162 -1.1729
H 0.2966 1.9541 -0.5681
H -0.6585 -0.3447 -2.2278
H 2.1490 0.6630 -1.5968
H 1.1939 1.1199 -3.0160
H 1.7410 -0.5503 -2.8186
H -1.6079 -1.2808 -0.1481
H -1.1641 -1.8388 2.2447
H 0.5725 -1.6562 1.9544
H -0.3318 -2.9272 1.1288

C[C@H]1C[C@H](C)[C@@H](Br)C[C@@H]1CNc1ccc2ncncc2c1, C17H22BrN3

Rotational constants (GHz): 0.566, 0.091, 0.083

43
C[C@H]1C[C@H](C)[C@@H](Br)C[C@@H]1CNc1ccc2ncncc2c1 C17H22BrN3
C 1.2548 2.2764 2.0334
C 1.4589 0.7658 2.0795
C 1.6926 0.3344 3.5296
C 1.9153 -1.1661 3.7100
C 3.2688 -1.6201 3.1617
C 0.7975 -1.9614 3.0454
Br -0.8580 -1.8064 4.1052
C 0.5211 -1.5205 1.6205
C 0.2771 -0.0168 1.4919
C 0.0044 0.3498 0.0394
N -1.1630 -0.3542 -0.4529
C -1.6421 -0.0978 -1.7250
C -2.9335 -0.6029 -2.0632
C -3.4662 -0.4395 -3.3083
C -2.7298 0.2432 -4.3090
N -3.2605 0.3990 -5.5501
C -2.5224 1.0451 -6.4211
N -1.2891 1.5789 -6.2227
C -0.7809 1.4234 -5.0217
C -1.4553 0.7468 -3.9807
C -0.9172 0.5787 -2.6831
H 0.3134 2.5482 2.5151
H 1.2404 2.6670 1.0177
H 2.0588 2.7817 2.5686
H 2.3489 0.5198 1.4882
H 2.5528 0.8735 3.9330
H 0.8238 0.6402 4.1193
H 1.8995 -1.3916 4.7778
H 3.4182 -2.6865 3.3311
H 4.0726 -1.0841 3.6653
H 3.3660 -1.4344 2.0929
H 1.0082 -3.0272 3.0855
H -0.3144 -2.0867 1.2136
H 1.3976 -1.7824 1.0173
H -0.6121 0.2428 2.0806
H 0.8678 0.0638 -0.5700
H -0.1232 1.4324 -0.0666
H -1.8874 -0.4772 0.2370
H -3.4908 -1.1349 -1.3019
H -4.4441 -0.8232 -3.5608
H -2.9331 1.1747 -7.4131
H 0.2038 1.8436 -4.8429
H 0.0609 0.9846 -2.4662

C[C@H]1C[C@H](C)[C@]2(C)C[C@H](Sc3cnc([N+](=O)[O-])cn3)O[C@]2(O)C1, C15H21N3O4S

Rotational constants (GHz): 0.628, 0.101, 0.101

44
C[C@H]1C[C@H](C)[C@]2(C)C[C@H](Sc3cnc([N+](=O)[O-])cn3)O[C@]2(O)C1 C15H21N3O4S
C -1.7052 3.7380 0.7759
C -1.1513 2.5374 1.5371
C -2.2395 1.5371 1.9221
C -2.8212 0.7834 0.7271
C -3.9041 -0.1814 1.2018
C -1.7450 0.0822 -0.1223
C -2.3440 -0.4021 -1.4445
C -1.0440 -1.0914 0.5704
C 0.3039 -1.1596 -0.1619
S 1.6111 -1.5011 1.0605
C 2.9650 -1.8619 0.0095
C 4.2468 -1.9357 0.5885
N 5.3148 -2.2307 -0.1306
C 5.1006 -2.4416 -1.4171
N 6.2841 -2.7691 -2.2365
O 7.3708 -2.7770 -1.6961
O 6.0686 -3.0107 -3.4187
C 3.8567 -2.3677 -2.0165
N 2.7753 -2.0766 -1.2883
O 0.4941 0.0678 -0.8218
C -0.5280 0.9969 -0.4150
O -0.7120 1.8904 -1.4643
C -0.0463 1.7952 0.7876
H -0.9080 4.4445 0.5460
H -2.4526 4.2542 1.3794
H -2.1606 3.4497 -0.1684
H -0.7072 2.9162 2.4615
H -1.8320 0.8181 2.6407
H -3.0539 2.0535 2.4358
H -3.2920 1.5195 0.0680
H -4.4075 -0.6801 0.3753
H -3.4840 -0.9470 1.8563
H -4.6607 0.3575 1.7717
H -1.5728 -0.7955 -2.1091
H -2.8664 0.4064 -1.9560
H -3.0597 -1.2030 -1.2691
H -1.5893 -2.0284 0.4784
H -0.9007 -0.8904 1.6330
H 0.3626 -1.9552 -0.8995
H 4.3910 -1.7483 1.6443
H 3.7281 -2.5424 -3.0729
H -0.8486 1.3767 -2.2654
H 0.7271 2.4751 0.4291
H 0.4360 1.0969 1.4741

C[C@H]1C[C@H](C)[C@]2(C)C[C@H](Sc3cnc([N+](=O)[O-])cn3)O[C@@]2(O)C1, C15H21N3O4S

Rotational constants (GHz): 0.648, 0.099, 0.094

44
C[C@H]1C[C@H](C)[C@]2(C)C[C@H](Sc3cnc([N+](=O)[O-])cn3)O[C@@]2(O)C1 C15H21N3O4S
C 3.1910 3.4148 -0.0113
C 2.3572 2.3094 0.6203
C 1.4354 2.8904 1.7023
C 0.4557 1.8908 2.3568
C 1.1486 1.0515 3.4277
C -0.2700 1.1237 1.2366
C -1.2250 2.0934 0.5224
C -1.0719 -0.1439 1.5559
C -1.1150 -0.8278 0.1704
S -0.8556 -2.6109 0.3715
C -1.4443 -3.2172 -1.1617
C -1.2826 -4.5925 -1.4268
N -1.7073 -5.1356 -2.5527
C -2.2869 -4.3094 -3.4066
N -2.7654 -4.8979 -4.6724
O -3.3385 -4.1312 -5.4383
O -2.5640 -6.0786 -4.8683
C -2.4587 -2.9573 -3.1774
N -2.0300 -2.4071 -2.0376
O -0.1069 -0.2256 -0.6409
C 0.7167 0.5140 0.2361
O 1.5406 -0.4047 0.9401
C 1.5735 1.5426 -0.4558
H 3.7824 3.9381 0.7399
H 3.8745 3.0131 -0.7597
H 2.5489 4.1482 -0.5028
H 3.0320 1.5947 1.0957
H 0.8758 3.7201 1.2634
H 2.0565 3.3307 2.4859
H -0.3079 2.4840 2.8699
H 1.5138 1.7131 4.2138
H 0.4604 0.3446 3.8902
H 1.9881 0.4897 3.0297
H -2.0032 2.3928 1.2250
H -0.7283 2.9954 0.1765
H -1.7017 1.6294 -0.3390
H -2.0777 0.0639 1.9159
H -0.5559 -0.7693 2.2798
H -2.0613 -0.7111 -0.3485
H -0.8017 -5.2431 -0.7082
H -2.9359 -2.3184 -3.9035
H 1.9324 -0.9764 0.2730
H 2.2613 1.0494 -1.1466
H 0.9507 2.2204 -1.0410

C[C@H]1C[C@H](C)[C@]2(C)C[C@@H](Sc3cnc([N+](=O)[O-])cn3)O[C@]2(O)C1, C15H21N3O4S

Rotational constants (GHz): 0.489, 0.116, 0.105

44
C[C@H]1C[C@H](C)[C@]2(C)C[C@@H](Sc3cnc([N+](=O)[O-])cn3)O[C@]2(O)C1 C15H21N3O4S
C 1.7452 -2.5662 -2.7046
C 1.1129 -1.5125 -1.8038
C -0.2044 -2.0175 -1.1889
C -0.0068 -2.6337 0.1936
C -1.2791 -3.3373 0.6517
C 0.5491 -1.6279 1.2401
C 1.3344 -2.4050 2.2914
C -0.5089 -0.7221 1.8940
C -0.5919 0.5004 0.9780
S -0.5857 2.0042 2.0010
C -1.0838 3.2108 0.8365
C -1.0621 4.5605 1.2438
N -1.4298 5.5350 0.4328
C -1.8117 5.1624 -0.7768
N -2.2207 6.2388 -1.6995
O -2.2138 7.3806 -1.2881
O -2.5426 5.8853 -2.8284
C -1.8455 3.8490 -1.2058
N -1.4770 2.8612 -0.3845
O 0.5153 0.4438 0.1066
C 1.4154 -0.5716 0.5265
O 2.3200 -0.0469 1.4682
C 2.1077 -1.0910 -0.7133
H 1.0988 -2.7961 -3.5514
H 2.7065 -2.2285 -3.0933
H 1.9177 -3.4921 -2.1512
H 0.8858 -0.6330 -2.4066
H -0.9287 -1.2037 -1.1239
H -0.6448 -2.7705 -1.8472
H 0.7694 -3.4008 0.0928
H -2.1432 -2.6754 0.5790
H -1.2095 -3.6917 1.6801
H -1.4775 -4.1988 0.0149
H 1.7063 -1.7494 3.0738
H 2.1881 -2.9095 1.8376
H 0.6996 -3.1662 2.7454
H -0.1540 -0.4306 2.8827
H -1.4801 -1.1937 2.0153
H -1.4924 0.5467 0.3712
H -0.7402 4.8336 2.2401
H -2.1675 3.5895 -2.2019
H 2.7150 0.7344 1.0710
H 2.7262 -1.9386 -0.4064
H 2.7881 -0.3258 -1.0927